Computed forces (±0.009 eV/Å), one bond to hydrogen stretched or pressed. Atoms in the order of the SMILES, hydrogens last

molecule                        bond     relaxed length (Å)  length (Å)  force on H, away from its neighbour (eV/Å)  energy above the relaxed shape (eV)
COc1ccc(CC(=O)C(=O)C[SiH3])cc1  C12–H24  1.090               1.198       -2.652                                      0.159
C=CO[C@@H](/C=C\OC(C)=O)C1CCC1  C9–H21   1.088               1.001       3.747                                       0.150
C#C[C@@H](C=C)N/C=C\N(C)C       C3–H13   1.092               1.420       -4.285                                      0.962
CS(=O)(=O)C(=O)C(=O)C(F)F       C1–H13   1.085               0.954       6.575                                       0.378
CC(=O)O[C@@H](C[C@H]1CO1)C(F)F  C1–H14   1.088               1.414       -4.565                                      1.002
COC(=O)/C=N/OC(C)=O             C5–H14   1.083               0.953       6.664                                       0.382